## Effects of one substituent, computed (isolated molecules, 298.15 K, ±0.6 kcal/mol)

### Bond dissociation enthalpy

| substituent | molecule | product | bond dissociation enthalpy (kcal/mol) |
| --- | --- | --- | --- |
| amino | NC(=O)c1ccc2cccc(N)c2c1 | NC(=O)c1ccc2[c]ccc(N)c2c1 + [H] | 114.1 |
| cyclopropyl | NC(=O)c1ccc2cccc(C3CC3)c2c1 | NC(=O)c1ccc2[c]ccc(C3CC3)c2c1 + [H] | 113.4 |
| bromo | NC(=O)c1ccc2cccc(Br)c2c1 | NC(=O)c1ccc2[c]ccc(Br)c2c1 + [H] | 113.8 |
| tert-butyl | CC(C)(C)c1cccc2ccc(C(N)=O)cc12 | CC(C)(C)c1cc[c]c2ccc(C(N)=O)cc12 + [H] | 113.3 |
| carbamoyl | NC(=O)c1ccc2cccc(C(N)=O)c2c1 | NC(=O)c1ccc2[c]ccc(C(N)=O)c2c1 + [H] | 113.3 |
| aminomethyl | NCc1cccc2ccc(C(N)=O)cc12 | NCc1cc[c]c2ccc(C(N)=O)cc12 + [H] | 113.3 |
| nitro | NC(=O)c1ccc2cccc([N+](=O)[O-])c2c1 | NC(=O)c1ccc2[c]ccc([N+](=O)[O-])c2c1 + [H] | 113.8 |
| methoxy | COc1cccc2ccc(C(N)=O)cc12 | COc1cc[c]c2ccc(C(N)=O)cc12 + [H] | 114.1 |

### Proton affinity

| substituent | molecule | product | proton affinity (kcal/mol) |
| --- | --- | --- | --- |
| hydroxy | Oc1cccc(C(F)(F)F)n1 | Oc1cccc(C(F)(F)F)[nH+]1 | 209.1 |
| hydroxymethyl | OCc1cccc(C(F)(F)F)n1 | OCc1cccc(C(F)(F)F)[nH+]1 | 218.1 |
| phenyl | FC(F)(F)c1cccc(-c2ccccc2)n1 | FC(F)(F)c1cccc(-c2ccccc2)[nH+]1 | 219.0 |
| benzyl | FC(F)(F)c1cccc(Cc2ccccc2)n1 | FC(F)(F)c1cccc(Cc2ccccc2)[nH+]1 | 222.2 |
| bromo | FC(F)(F)c1cccc(Br)n1 | FC(F)(F)c1cccc(Br)[nH+]1 | 207.1 |
| fluoro | Fc1cccc(C(F)(F)F)n1 | Fc1cccc(C(F)(F)F)[nH+]1 | 201.4 |
| methoxycarbonyl | COC(=O)c1cccc(C(F)(F)F)n1 | COC(=O)c1cccc(C(F)(F)F)[nH+]1 | 215.4 |
| mercapto | FC(F)(F)c1cccc(S)n1 | FC(F)(F)c1cccc(S)[nH+]1 | 210.2 |